Computed reaction enthalpies from bond strengths (isolated molecules, 298.15 K, bond dissociation enthalpies in kcal/mol, from a machine-learned potential, ±0.5 kcal/mol)

CCCNS(=O)(=O)CS + [H][H] -> CCC + NS(=O)(=O)CS; broken C-N in CCCNS(=O)(=O)CS 90.9, H-H in [H][H] 104.1; formed C-H in CCC 101.4, N-H in NS(=O)(=O)CS 107.2; ΔH 195.0 - 208.6 = -13.6 kcal/mol

CCCNS(C)(=O)=O + Cl -> CCCCl + CS(N)(=O)=O; broken C-N in CCCNS(C)(=O)=O 88.5, Cl-H in Cl 103.0; formed C-Cl in CCCCl 85.1, N-H in CS(N)(=O)=O 105.9; ΔH 191.5 - 191.0 = 0.5 kcal/mol

CCCS(=O)(=O)NC + F -> CCF + CNS(C)(=O)=O; broken C-C in CCCS(=O)(=O)NC 92.0, F-H in F 136.3; formed C-F in CCF 113.1, C-H in CNS(C)(=O)=O 104.0; ΔH 228.3 - 217.1 = 11.2 kcal/mol

CCCS(=O)(=O)NCN + ClCl -> CCl + NCNS(=O)(=O)CCCl; broken C-C in CCCS(=O)(=O)NCN 90.0, Cl-Cl in ClCl 57.8; formed C-Cl in CCl 83.6, C-Cl in NCNS(=O)(=O)CCCl 81.4; ΔH 147.8 - 165.0 = -17.2 kcal/mol

CCNS(=O)(=O)CC + CCl -> CC + CCS(=O)(=O)NCCl; broken C-C in CCNS(=O)(=O)CC 85.5, C-Cl in CCl 83.6; formed C-C in CC 90.0, C-Cl in CCS(=O)(=O)NCCl 81.2; ΔH 169.1 - 171.2 = -2.1 kcal/mol

CCNS(=O)(=O)CC=O + CCl -> CNS(=O)(=O)CC=O + CCCl; broken N-C in CCNS(=O)(=O)CC=O 90.4, C-Cl in CCl 83.6; formed N-C in CNS(=O)(=O)CC=O 89.4, C-Cl in CCCl 84.7; ΔH 174.0 - 174.1 = -0.1 kcal/mol